Computed tautomeric equilibria (isolated molecules, 298.15 K, from a machine-learned potential, ±0.03 eV)

| tautomer A | tautomer B | ΔH (A to B) (eV) | ΔG (A to B) (eV) |
| --- | --- | --- | --- |
| CC(=O)NC12CCCNC1CCN2 | CC(O)=NC12CCCNC1CCN2 | 0.391 | 0.409 |
| CC(=O)NC12CCCNC1CCN2 | C=C(O)NC12CCCNC1CCN2 | 1.081 | 1.119 |
| CC(=O)NC1C(C)Cc2nnoc2C1CN | CC(O)=NC1C(C)Cc2nnoc2C1CN | 0.409 | 0.473 |
| CC(=O)NC1C(C)Cc2nnoc2C1CN | C=C(O)NC1C(C)Cc2nnoc2C1CN | 1.133 | 1.199 |